## Heats of reaction (computed, gas phase, 298.15 K, ±0.6 kcal/mol)

| reaction | ΔH (kcal/mol) |
| --- | --- |
| [SiH3]C1C=CCCC1 + Br → [SiH3]C1CCCC(Br)C1 | -18.0 |
| [SiH3]C1CC=CCC1 + O → OC1CCCC([SiH3])C1 | -10.8 |
| C#CN1C=CNC=C1 + [H][H] → C=CN1C=CNC=C1 | -48.8 |
| C1=CN(C2CC2)C=CN1 + Br → BrC1CN(C2CC2)C=CN1 | -18.6 |
| C1=CN(C2CO2)C=CN1 + Br → BrC1CNC=CN1C1CO1 | -20.2 |
| C1=CN(Oc2ccccc2)C=CN1 + Br → BrC1CN(Oc2ccccc2)C=CN1 | -14.1 |
| C1=CN(c2ccco2)C=CN1 + ClCl → Clc1ccc(N2C=CNC=C2)o1 + Cl | -26.3 |
| C1=CN(c2cccs2)C=CN1 + O[N+](=O)[O-] → O=[N+]([O-])c1csc(N2C=CNC=C2)c1 + O | -30.4 |